Bond dissociation enthalpies of O=[N+]([O-])c1cnon1, computed (gas phase, 298.15 K, from a machine-learned potential, ±0.02 eV):

| bond | radicals formed | bond dissociation enthalpy (eV) |
| --- | --- | --- |
| C-H | O=[N+]([O-])c1[c]non1 + hydrogen atom ([H]) | 5.298 |
| C-N | O=[N+][O-] + [c]1cnon1 | 2.951 |